## Bond lengths and angles of CC(=O)c1nnc(/C(F)=C\[C@]2(S)NCCO2)n1C(N)=O (calculated, isolated molecules, atoms numbered as in the SMILES, hydrogens last)

bond: length (Å)
C1-C2: 1.499
C2=O3: 1.218
C2-C4: 1.485
C4:N5: 1.313
N5:N6: 1.361
N6:C7: 1.311
C7-C8: 1.469
C8-F9: 1.340
C8=C10: 1.325
C10-C11: 1.491
C11-S12: 1.845
C11-N13: 1.445
N13-C14: 1.470
C14-C15: 1.545
C15-O16: 1.429
C7:N17: 1.371
N17-C18: 1.455
C18-N19: 1.334
C18=O20: 1.204
N17:C4: 1.387
O16-C11: 1.415
C1-H21: 1.085
C1-H22: 1.088
C1-H23: 1.087
C10-H24: 1.081
S12-H25: 1.341
N13-H26: 1.014
C14-H27: 1.087
C14-H28: 1.086
C15-H29: 1.089
C15-H30: 1.087
N19-H31: 1.003
N19-H32: 1.016

angle: value (degrees)
C1-C2-O3: 121.3
C1-C2-C4: 115.1
O3-C2-C4: 123.6
C2-C4-N5: 118.2
C2-C4-N17: 132.0
N5-C4-N17: 109.8
C4-N5-N6: 108.4
N5-N6-C7: 107.2
N6-C7-C8: 121.4
N6-C7-N17: 111.2
C8-C7-N17: 127.4
C7-C8-F9: 113.6
C7-C8-C10: 125.3
F9-C8-C10: 120.7